# Isomers (computed, isolated molecules, 298.15 K, machine-learned potential, ±0.011 eV)

## C11H18N4OS

{"isomer": "CC(=O)N[C@@H]1CCC[C@@H]1Sc1c[nH]nc1CN", "delta_h_relative_to_the_lowest_isomer_listed_ev": 0.000}
{"isomer": "CC(=O)N[C@@H]1CCC[C@H]1Sc1c[nH]nc1CN", "delta_h_relative_to_the_lowest_isomer_listed_ev": 0.095}

## C8H12O5S

{"isomer": "CC(=O)CCC(=O)/C=C(\\O)S(C)(=O)=O", "delta_h_relative_to_the_lowest_isomer_listed_ev": 0.000}
{"isomer": "CC(=O)CCC(=O)/C=C(/O)S(C)(=O)=O", "delta_h_relative_to_the_lowest_isomer_listed_ev": 0.310}